## Calculated geometry (gas phase, Å, at the energy minimum)

### CCc1cc(OC(C)=O)on1, C7H9NO3

20
C7H9NO3
H -1.92 -3.14 0.15
H 0.16 4.58 -0.54
H -0.90 -2.90 -1.26
C 0.20 -3.39 0.54
O -0.24 2.17 0.20
O -1.74 0.65 0.78
H 0.20 -4.46 0.36
C 1.06 4.07 -0.23
O 1.65 1.86 -1.01
C -0.58 0.87 0.17
H 0.87 -0.40 -0.86
H 0.13 -3.22 1.61
H 1.92 4.41 -0.79
H 1.15 -2.98 0.20
C -0.05 -0.28 -0.32
C 0.91 2.59 -0.42
C -1.01 -1.25 0.06
H 1.21 4.27 0.83
C -0.97 -2.72 -0.18
N -2.02 -0.73 0.71

Rotational constants (GHz): 2.696, 0.588, 0.501

### CCc1cc(OC)no1, C6H9NO2

18
C6H9NO2
C -0.32 1.09 2.02
H 1.74 -2.09 -3.69
O -0.70 -0.78 0.55
H -2.47 0.93 1.77
C 0.99 0.47 -0.14
H -0.28 0.43 2.89
H 1.74 1.23 -0.23
H -1.96 2.26 2.81
C -1.72 1.70 1.91
H 0.42 1.87 2.16
C 1.07 -2.04 -2.84
N -0.23 -1.39 -0.62
H 0.04 -1.94 -3.16
H 1.16 -2.93 -2.21
C 0.76 -0.63 -1.01
H -1.78 2.38 1.06
O 1.48 -0.88 -2.11
C 0.05 0.31 0.81

Rotational constants (GHz): 5.637, 0.864, 0.797

### CCc1cc(OC)on1, C6H9NO2

18
C6H9NO2
O 2.24 0.27 -0.21
H -0.81 -0.86 -0.56
C 1.38 -0.70 -0.51
H 1.65 -3.75 -1.43
C -0.84 2.04 0.33
H -1.47 2.17 -0.55
H -2.48 2.33 1.72
H 0.43 -2.59 -2.02
C 0.09 -0.30 -0.39
N 1.49 1.42 0.13
O 1.97 -1.84 -0.86
C 0.23 1.06 0.02
H -0.37 3.00 0.54
H -1.09 1.49 2.41
H -2.18 0.64 1.32
H 0.42 -3.11 -0.31
C 1.05 -2.88 -1.17
C -1.70 1.60 1.52

Rotational constants (GHz): 3.639, 0.993, 0.822

### CCc1cc([N+](=O)[O-])no1, C5H6N2O3

16
C5H6N2O3
O -0.47 -0.52 -1.20
C -0.02 1.15 0.18
C 0.87 -2.29 0.86
C 0.36 -0.09 -0.22
H 0.21 -2.82 0.18
C -1.12 1.41 -0.65
O -2.80 2.73 -1.49
C 1.43 -1.03 0.20
H 2.02 -1.30 -0.68
H 0.41 1.78 0.93
H 0.31 -2.04 1.76
H 1.68 -2.96 1.14
N -1.93 2.62 -0.65
O -1.64 3.44 0.21
N -1.41 0.44 -1.47
H 2.09 -0.50 0.88

Rotational constants (GHz): 4.059, 0.732, 0.651

### CN(C)c1cc(-c2ccccc2)on1, C11H12N2O

26
C11H12N2O
C 3.49 1.09 0.53
C -1.18 -2.36 -0.27
H 3.67 1.11 -0.55
N 2.32 1.86 0.91
C -0.57 0.03 0.01
C 2.47 3.29 0.75
H -0.17 -2.63 -0.01
H 1.36 -0.89 0.49
C 0.74 -0.02 0.36
C -2.86 -0.67 -0.64
H -1.81 -4.38 -0.56
H 4.35 1.50 1.05
H -4.13 -3.77 -1.17
H -3.15 0.37 -0.66
C -1.55 -1.01 -0.30
C -3.78 -1.66 -0.95
C 1.10 1.35 0.51
H 3.38 3.60 1.26
O -0.99 1.30 -0.05
N 0.08 2.15 0.25
C -2.10 -3.34 -0.59
C -3.41 -3.00 -0.92
H -4.79 -1.38 -1.21
H 1.62 3.80 1.20
H 2.53 3.59 -0.30
H 3.37 0.05 0.85

Rotational constants (GHz): 2.311, 0.326, 0.288

### CN(C)c1cc(C(F)(F)F)on1, C6H7F3N2O

19
C6H7F3N2O
H -1.72 -2.06 -1.33
H 1.30 0.54 1.29
F -0.56 3.99 0.96
C -0.32 -0.25 -0.10
H 1.75 -2.72 -0.77
C -0.54 1.65 0.93
N 0.11 -1.48 -0.52
H 2.04 -1.34 0.27
H -0.53 -1.56 -2.54
O -1.63 1.46 0.19
C -0.66 -2.08 -1.59
F -1.47 2.98 2.62
N -1.48 0.24 -0.49
C -0.48 2.91 1.73
C 1.55 -1.66 -0.64
H 1.97 -1.11 -1.49
H -0.34 -3.12 -1.70
C 0.34 0.64 0.80
F 0.67 2.97 2.40

Rotational constants (GHz): 2.353, 0.486, 0.437